## Vibrations, calculated (gas phase, harmonic)

### CS/C=C(/c1ncc(CF)c(F)c1CCO)P(C)C, C13H18F2NOPS

Vibrational wavenumbers, cm⁻¹: 24, 36, 38, 54, 57, 61, 73, 94, 107, 120, 132, 152, 178, 192, 198, 206, 215, 234, 242, 257, 264, 275, 296, 304, 319, 366, 426, 457, 480, 510, 536, 591, 620, 635, 669, 694, 710, 728, 735, 789, 820, 829, 868, 884, 889, 900, 923, 935, 955, 971, 978, 981, 999, 1013, 1040, 1090, 1100, 1110, 1203, 1222, 1253, 1269, 1291, 1301, 1307, 1318, 1323, 1325, 1328, 1359, 1382, 1413, 1441, 1454, 1460, 1470, 1477, 1478, 1480, 1485, 1493, 1498, 1517, 1532, 1598, 1605, 1662, 3024, 3030, 3032, 3050, 3052, 3072, 3076, 3120, 3120, 3124, 3126, 3129, 3140, 3143, 3151, 3157, 3166, 3857
Zero-point energy: 182.8 kcal/mol
Entropy at 298.15 K (vibrations below 60 cm^-1 counted as 60): 658.9 J/(mol K)
Rotational constants (GHz): 0.434, 0.211, 0.161

### CS/C=C/[C@H]1C[C@@H](C(C)(C)CC(=O)O)N(CO)C1, C13H23NO3S

Vibrational wavenumbers, cm⁻¹: 24, 33, 47, 70, 75, 87, 114, 116, 135, 138, 153, 170, 194, 219, 229, 238, 270, 278, 284, 309, 335, 360, 388, 409, 452, 477, 485, 502, 512, 584, 603, 610, 652, 669, 736, 739, 789, 802, 847, 853, 906, 908, 921, 923, 948, 958, 970, 978, 985, 997, 1006, 1018, 1028, 1045, 1062, 1098, 1116, 1127, 1135, 1164, 1196, 1229, 1245, 1251, 1259, 1276, 1290, 1300, 1310, 1324, 1327, 1340, 1351, 1358, 1380, 1386, 1398, 1403, 1405, 1414, 1423, 1428, 1476, 1486, 1491, 1494, 1495, 1502, 1508, 1513, 1519, 1524, 1665, 1787, 3004, 3027, 3029, 3035, 3046, 3049, 3054, 3073, 3076, 3098, 3100, 3106, 3112, 3117, 3125, 3126, 3132, 3135, 3139, 3148, 3150, 3757, 3805
Zero-point energy: 222.3 kcal/mol
Entropy at 298.15 K (vibrations below 60 cm^-1 counted as 60): 614.1 J/(mol K)
Rotational constants (GHz): 0.824, 0.159, 0.146

### CS/C=C/[C@H]1CS[C@H](C)[C@@](O)(CO)[C@H]1O, C10H18O3S2

Vibrational wavenumbers, cm⁻¹: 42, 49, 72, 106, 134, 147, 179, 204, 211, 220, 234, 238, 246, 270, 285, 322, 325, 350, 390, 401, 406, 411, 467, 498, 526, 544, 590, 636, 655, 720, 736, 768, 789, 819, 852, 879, 932, 948, 971, 976, 992, 998, 1020, 1059, 1069, 1078, 1106, 1122, 1151, 1158, 1169, 1206, 1239, 1252, 1261, 1283, 1294, 1300, 1327, 1333, 1350, 1359, 1380, 1401, 1407, 1412, 1434, 1453, 1472, 1475, 1491, 1503, 1507, 1528, 1653, 3004, 3012, 3040, 3044, 3048, 3054, 3093, 3113, 3119, 3127, 3131, 3138, 3152, 3158, 3172, 3707, 3778, 3792
Zero-point energy: 173.7 kcal/mol
Entropy at 298.15 K (vibrations below 60 cm^-1 counted as 60): 540.2 J/(mol K)
Rotational constants (GHz): 0.905, 0.249, 0.222